Conformers, computed (isolated molecules, atoms numbered as in the SMILES, hydrogens last, machine-learned potential, ±0.4 kJ/mol)

**C=C[C@@H](OC/C=C\C#N)c1ccc(C)cc1**

conformer  shape                                                                                        relative energy (kJ/mol)
1          C1-C2-C3-O4 123°; C2-C3-O4-C5 -172°; C3-O4-C5-C6 -87°; O4-C5-C6-C7 133°; C2-C3-C10-C11 121°  0.00
2          C1-C2-C3-O4 123°; C2-C3-O4-C5 -172°; C3-O4-C5-C6 178°; O4-C5-C6-C7 138°; C2-C3-C10-C11 -77°  1.48
3          C1-C2-C3-O4 124°; C2-C3-O4-C5 -172°; C3-O4-C5-C6 177°; O4-C5-C6-C7 136°; C2-C3-C10-C11 -77°  1.56
4          C1-C2-C3-O4 6°; C2-C3-O4-C5 78°; C3-O4-C5-C6 91°; O4-C5-C6-C7 -144°; C2-C3-C10-C11 155°      2.57
5          C1-C2-C3-O4 8°; C2-C3-O4-C5 78°; C3-O4-C5-C6 -169°; O4-C5-C6-C7 130°; C2-C3-C10-C11 155°     6.29

**CC#Cc1cccc(CC=O)c1**

conformer  shape                                  relative energy (kJ/mol)
1          C7-C8-C9-C10 -76°; C8-C9-C10-O11 122°  0.00
2          C7-C8-C9-C10 101°; C8-C9-C10-O11 124°  0.49
3          C7-C8-C9-C10 80°; C8-C9-C10-O11 -4°    3.79

**C=C[C@@H](N/C=C/[N+](=O)[O-])c1ccc(Cl)cc1**

conformer  shape                                                                                       relative energy (kJ/mol)
1          C1-C2-C3-N4 -6°; C2-C3-N4-C5 -79°; C3-N4-C5-C6 11°; C5-C6-N7-O8 0°; C2-C3-C10-C11 -48°      0.00
2          C1-C2-C3-N4 129°; C2-C3-N4-C5 -74°; C3-N4-C5-C6 9°; C5-C6-N7-O8 -180°; C2-C3-C10-C11 115°   3.86
3          C1-C2-C3-N4 -17°; C2-C3-N4-C5 -170°; C3-N4-C5-C6 -12°; C5-C6-N7-O8 180°; C2-C3-C10-C11 95°  4.97
4          C1-C2-C3-N4 15°; C2-C3-N4-C5 -168°; C3-N4-C5-C6 6°; C5-C6-N7-O8 180°; C2-C3-C10-C11 -75°    5.09
5          C1-C2-C3-N4 -1°; C2-C3-N4-C5 -75°; C3-N4-C5-C6 165°; C5-C6-N7-O8 -1°; C2-C3-C10-C11 144°    7.61